## Bond strengths, computed (gas phase, 298.15 K, some bonds left out, from a machine-learned potential, ±0.5 kcal/mol)

### C#CC1CCCC(C(C)C)O1

{"bond": "C-H", "radicals_formed": "C#C[C]1CCCC(C(C)C)O1 + [H]", "bond_dissociation_enthalpy_kcal_per_mol": 85.5}
{"bond": "C-C", "radicals_formed": "C#CC1CCC[CH]O1 + C[CH]C", "bond_dissociation_enthalpy_kcal_per_mol": 86.6}
{"bond": "C-C", "radicals_formed": "C#CC1CCCC([CH]C)O1 + [CH3]", "bond_dissociation_enthalpy_kcal_per_mol": 88.6}
{"bond": "C-H", "radicals_formed": "C#CC1CCC[C](C(C)C)O1 + [H]", "bond_dissociation_enthalpy_kcal_per_mol": 95.4}
{"bond": "C-H", "radicals_formed": "C#CC1CCCC([C](C)C)O1 + [H]", "bond_dissociation_enthalpy_kcal_per_mol": 97.4}
{"bond": "C-H", "radicals_formed": "C#CC1C[CH]CC(C(C)C)O1 + [H]", "bond_dissociation_enthalpy_kcal_per_mol": 98.8}
{"bond": "C-H", "radicals_formed": "C#CC1CC[CH]C(C(C)C)O1 + [H]", "bond_dissociation_enthalpy_kcal_per_mol": 99.9}
{"bond": "C-H", "radicals_formed": "C#CC1[CH]CCC(C(C)C)O1 + [H]", "bond_dissociation_enthalpy_kcal_per_mol": 101.2}
{"bond": "C-H", "radicals_formed": "C#CC1CCCC(C([CH2])C)O1 + [H]", "bond_dissociation_enthalpy_kcal_per_mol": 101.7}
{"bond": "C-C", "radicals_formed": "[C]#C + CC(C)C1CCC[CH]O1", "bond_dissociation_enthalpy_kcal_per_mol": 120.0}
{"bond": "C-H", "radicals_formed": "[C]#CC1CCCC(C(C)C)O1 + [H]", "bond_dissociation_enthalpy_kcal_per_mol": 132.5}

### C#CC1CCCC(C(N)=O)O1

{"bond": "C-H", "radicals_formed": "C#C[C]1CCCC(C(N)=O)O1 + [H]", "bond_dissociation_enthalpy_kcal_per_mol": 86.2}
{"bond": "C-C", "radicals_formed": "C#CC1CCC[CH]O1 + N[C]=O", "bond_dissociation_enthalpy_kcal_per_mol": 87.0}
{"bond": "C-H", "radicals_formed": "C#CC1CCC[C](C(N)=O)O1 + [H]", "bond_dissociation_enthalpy_kcal_per_mol": 89.5}
{"bond": "C-H", "radicals_formed": "C#CC1C[CH]CC(C(N)=O)O1 + [H]", "bond_dissociation_enthalpy_kcal_per_mol": 99.4}
{"bond": "C-H", "radicals_formed": "C#CC1CC[CH]C(C(N)=O)O1 + [H]", "bond_dissociation_enthalpy_kcal_per_mol": 100.8}
{"bond": "C-H", "radicals_formed": "C#CC1[CH]CCC(C(N)=O)O1 + [H]", "bond_dissociation_enthalpy_kcal_per_mol": 101.0}
{"bond": "C-N", "radicals_formed": "C#CC1CCCC([C]=O)O1 + [NH2]", "bond_dissociation_enthalpy_kcal_per_mol": 102.3}
{"bond": "N-H", "radicals_formed": "C#CC1CCCC(C([NH])=O)O1 + [H]", "bond_dissociation_enthalpy_kcal_per_mol": 116.0}
{"bond": "C-C", "radicals_formed": "[C]#C + NC(=O)C1CCC[CH]O1", "bond_dissociation_enthalpy_kcal_per_mol": 120.5}
{"bond": "C-H", "radicals_formed": "[C]#CC1CCCC(C(N)=O)O1 + [H]", "bond_dissociation_enthalpy_kcal_per_mol": 133.1}

### C#CC1CCCC(C=C)O1

{"bond": "C-H", "radicals_formed": "C#CC1CCC[C](C=C)O1 + [H]", "bond_dissociation_enthalpy_kcal_per_mol": 82.7}
{"bond": "C-H", "radicals_formed": "C#C[C]1CCCC(C=C)O1 + [H]", "bond_dissociation_enthalpy_kcal_per_mol": 86.0}
{"bond": "C-C", "radicals_formed": "C#CC1CCC[CH]O1 + [CH]=C", "bond_dissociation_enthalpy_kcal_per_mol": 98.7}
{"bond": "C-H", "radicals_formed": "C#CC1C[CH]CC(C=C)O1 + [H]", "bond_dissociation_enthalpy_kcal_per_mol": 99.5}
{"bond": "C-H", "radicals_formed": "C#CC1CC[CH]C(C=C)O1 + [H]", "bond_dissociation_enthalpy_kcal_per_mol": 100.9}
{"bond": "C-H", "radicals_formed": "C#CC1[CH]CCC(C=C)O1 + [H]", "bond_dissociation_enthalpy_kcal_per_mol": 101.0}
{"bond": "C-H", "radicals_formed": "C#CC1CCCC([C]=C)O1 + [H]", "bond_dissociation_enthalpy_kcal_per_mol": 109.5}
{"bond": "C-H", "radicals_formed": "[CH]=CC1CCCC(C#C)O1 + [H]", "bond_dissociation_enthalpy_kcal_per_mol": 111.7}
{"bond": "C-C", "radicals_formed": "[C]#C + C=CC1CCC[CH]O1", "bond_dissociation_enthalpy_kcal_per_mol": 120.2}
{"bond": "C-H", "radicals_formed": "[C]#CC1CCCC(C=C)O1 + [H]", "bond_dissociation_enthalpy_kcal_per_mol": 132.6}

### C#CC1CCCC(C=O)O1

{"bond": "C-C", "radicals_formed": "C#CC1CCC[CH]O1 + [CH]=O", "bond_dissociation_enthalpy_kcal_per_mol": 80.7}
{"bond": "C-H", "radicals_formed": "C#C[C]1CCCC(C=O)O1 + [H]", "bond_dissociation_enthalpy_kcal_per_mol": 86.6}
{"bond": "C-H", "radicals_formed": "C#CC1CCCC([C]=O)O1 + [H]", "bond_dissociation_enthalpy_kcal_per_mol": 90.4}
{"bond": "C-H", "radicals_formed": "C#CC1C[CH]CC(C=O)O1 + [H]", "bond_dissociation_enthalpy_kcal_per_mol": 99.7}
{"bond": "C-H", "radicals_formed": "C#CC1CC[CH]C(C=O)O1 + [H]", "bond_dissociation_enthalpy_kcal_per_mol": 100.4}
{"bond": "C-H", "radicals_formed": "C#CC1[CH]CCC(C=O)O1 + [H]", "bond_dissociation_enthalpy_kcal_per_mol": 101.1}
{"bond": "C-C", "radicals_formed": "[C]#C + O=CC1CCC[CH]O1", "bond_dissociation_enthalpy_kcal_per_mol": 120.5}
{"bond": "C-H", "radicals_formed": "[C]#CC1CCCC(C=O)O1 + [H]", "bond_dissociation_enthalpy_kcal_per_mol": 132.9}